Computed proton affinities (isolated molecules, 298.15 K, ±0.5 kcal/mol):

**ON=CC1CCCCCC1**

ion formed	atom	proton affinity (kcal/mol)
O[NH+]=CC1CCCCCC1	N	208.9
[OH2+]N=CC1CCCCCC1	O	186.2

**ON=CC1CCCCO1**

ion formed	atom	proton affinity (kcal/mol)
O[NH+]=CC1CCCCO1	N	213.2
ON=CC1CCCC[OH+]1	O	203.6

**ON=CC1CCCCS1**

ion formed	atom	proton affinity (kcal/mol)
O[NH+]=CC1CCCCS1	N	210.8
ON=CC1CCCC[SH+]1	S	206.7